Computed enthalpies of homolysis (gas phase, 298.15 K, ±2 kJ/mol):

C=CCC(F)c1ccc(Cl)cc1

bond: radicals formed | enthalpy of homolysis (kJ/mol)
- C-C: [CH2]C=C + F[CH]c1ccc(Cl)cc1 | 272.2
- C-H: C=CC[C](F)c1ccc(Cl)cc1 + [H] | 365.4
- C-H: C=C[CH]C(F)c1ccc(Cl)cc1 + [H] | 365.7
- C-Cl: C=CCC(F)c1cc[c]cc1 + [Cl] | 405.9
- C-C: [CH]=C + [CH2]C(F)c1ccc(Cl)cc1 | 427.4
- C-F: C=CC[CH]c1ccc(Cl)cc1 + [F] | 427.5
- C-C: C=CC[CH]F + Clc1cc[c]cc1 | 436.4
- C-H: C=[C]CC(F)c1ccc(Cl)cc1 + [H] | 453.1
- C-H: [CH]=CCC(F)c1ccc(Cl)cc1 + [H] | 465.3
- C-H: C=CCC(F)c1[c]cc(Cl)cc1 + [H] | 472.4
- C-H: C=CCC(F)c1c[c]c(Cl)cc1 + [H] | 479.4

C=CCCC(F)Cl

- C-C: [CH2]C=C + [CH2]C(F)Cl | 319.6
- C-H: C=C[CH]CC(F)Cl + [H] | 360.1
- C-Cl: C=CCC[CH]F + [Cl] | 361.5
- C-C: [CH2]CC=C + F[CH]Cl | 389.1
- C-H: C=CCC[C](F)Cl + [H] | 412.2
- C-H: C=CC[CH]C(F)Cl + [H] | 418.0
- C-C: [CH]=C + [CH2]CC(F)Cl | 422.1
- C-H: C=[C]CCC(F)Cl + [H] | 451.6
- C-H: [CH]=CCCC(F)Cl + [H] | 466.6
- C-F: C=CCC[CH]Cl + [F] | 470.5

C=CCCC(O)F

- C-C: [CH2]C=C + [CH2]C(O)F | 322.6
- C-H: C=C[CH]CC(O)F + [H] | 355.0
- C-C: [CH2]CC=C + O[CH]F | 388.2
- C-H: C=CCC[C](O)F + [H] | 412.3
- C-C: [CH]=C + [CH2]CC(O)F | 420.3
- C-H: C=CC[CH]C(O)F + [H] | 422.3
- O-H: C=CCCC([O])F + [H] | 438.3
- C-O: C=CCC[CH]F + [OH] | 438.7
- C-H: C=[C]CCC(O)F + [H] | 451.3
- C-H: [CH]=CCCC(O)F + [H] | 466.7
- C-F: C=CCC[CH]O + [F] | 495.3

CC#CC(F)COC(F)(F)F

- C-C: CC#C[CH]F + [CH2]OC(F)(F)F | 334.5
- C-H: CC#C[C](F)COC(F)(F)F + [H] | 372.9
- C-H: [CH2]C#CC(F)COC(F)(F)F + [H] | 385.1
- C-O: [CH2]C(F)C#CC + [O]C(F)(F)F | 413.3
- C-H: CC#CC(F)[CH]OC(F)(F)F + [H] | 416.4
- C-F: CC#C[CH]COC(F)(F)F + [F] | 417.3
- C-O: CC#CC(F)C[O] + F[C](F)F | 436.6
- C-C: [C]#CC + F[CH]COC(F)(F)F | 514.6
- C-C: [CH3] + [C]#CC(F)COC(F)(F)F | 533.9
- C-F: CC#CC(F)CO[C](F)F + [F] | 536.9

CC#CC(F)Cc1ccc(Cl)cc1

- C-C: CC#C[CH]F + [CH2]c1ccc(Cl)cc1 | 287.3
- C-H: CC#C[C](F)Cc1ccc(Cl)cc1 + [H] | 370.2
- C-H: CC#CC(F)[CH]c1ccc(Cl)cc1 + [H] | 377.3
- C-H: [CH2]C#CC(F)Cc1ccc(Cl)cc1 + [H] | 382.4
- C-Cl: CC#CC(F)Cc1cc[c]cc1 + [Cl] | 406.3
- C-F: CC#C[CH]Cc1ccc(Cl)cc1 + [F] | 422.2
- C-C: [CH2]C(F)C#CC + Clc1cc[c]cc1 | 441.6
- C-H: CC#CC(F)Cc1[c]cc(Cl)cc1 + [H] | 471.7
- C-H: CC#CC(F)Cc1c[c]c(Cl)cc1 + [H] | 478.9
- C-C: [C]#CC + F[CH]Cc1ccc(Cl)cc1 | 515.8
- C-C: [CH3] + [C]#CC(F)Cc1ccc(Cl)cc1 | 530.9

CC#CC(F)Cc1ccc(N)cc1

- C-C: CC#C[CH]F + [CH2]c1ccc(N)cc1 | 285.2
- C-H: CC#C[C](F)Cc1ccc(N)cc1 + [H] | 370.4
- C-H: CC#CC(F)[CH]c1ccc(N)cc1 + [H] | 375.8
- N-H: CC#CC(F)Cc1ccc([NH])cc1 + [H] | 378.5
- C-H: [CH2]C#CC(F)Cc1ccc(N)cc1 + [H] | 381.6
- C-F: CC#C[CH]Cc1ccc(N)cc1 + [F] | 423.5
- C-N: CC#CC(F)Cc1cc[c]cc1 + [NH2] | 435.7
- C-C: [CH2]C(F)C#CC + Nc1cc[c]cc1 | 442.5
- C-H: CC#CC(F)Cc1[c]cc(N)cc1 + [H] | 469.9
- C-H: CC#CC(F)Cc1c[c]c(N)cc1 + [H] | 473.1
- C-C: [C]#CC + Nc1ccc(C[CH]F)cc1 | 515.1
- C-C: [CH3] + [C]#CC(F)Cc1ccc(N)cc1 | 529.3

CC#CCC(F)C(C)(C)C

- C-C: [CH2]C#CC + CC(C)(C)[CH]F | 329.1
- C-C: CC#CCC(F)[C](C)C + [CH3] | 359.1
- C-H: CC#C[CH]C(F)C(C)(C)C + [H] | 367.7
- C-C: CC#CC[CH]F + C[C](C)C | 369.5
- C-H: [CH2]C#CCC(F)C(C)(C)C + [H] | 380.5
- C-H: CC#CC[C](F)C(C)(C)C + [H] | 412.1
- C-H: [CH2]C(C)(C)C(F)CC#CC + [H] | 425.5
- C-F: CC#CC[CH]C(C)(C)C + [F] | 480.7
- C-C: [C]#CC + [CH2]C(F)C(C)(C)C | 517.4
- C-C: [CH3] + [C]#CCC(F)C(C)(C)C | 525.2

CC#CCC(F)N(C)C

- C-C: [CH2]C#CC + CN(C)[CH]F | 323.7
- C-N: CC#CCC(F)[N]C + [CH3] | 341.6
- C-N: CC#CC[CH]F + C[N]C | 365.5
- C-H: CC#C[CH]C(F)N(C)C + [H] | 373.9
- C-H: [CH2]C#CCC(F)N(C)C + [H] | 380.5
- C-H: [CH2]N(C)C(F)CC#CC + [H] | 394.4
- C-H: CC#CC[C](F)N(C)C + [H] | 409.3
- C-F: CC#CC[CH]N(C)C + [F] | 474.2
- C-C: [C]#CC + [CH2]C(F)N(C)C | 519.6
- C-C: [CH3] + [C]#CCC(F)N(C)C | 526.2